Reaction enthalpies from bond strengths, calculated (gas phase, 298.15 K, bond dissociation enthalpies in kcal/mol, machine-learned potential, ±0.5 kcal/mol)

C=Cc1coc(CC)n1 + CCl (chloromethane) -> C=Cc1coc(CCC)n1 + Cl (hydrogen chloride); broken C-H in C=Cc1coc(CC)n1 102.4, C-Cl in CCl (chloromethane) 83.6; formed C-C in C=Cc1coc(CCC)n1 90.8, H-Cl in Cl (hydrogen chloride) 103.0; ΔH 186.0 - 193.8 = -7.8 kcal/mol

C=Cc1coc(CN)n1 + OO (hydrogen peroxide) -> C=Cc1coc(CO)n1 + NO (hydroxylamine); broken C-N in C=Cc1coc(CN)n1 73.7, O-O in OO (hydrogen peroxide) 50.1; formed C-O in C=Cc1coc(CO)n1 81.2, N-O in NO (hydroxylamine) 63.6; ΔH 123.8 - 144.8 = -21.0 kcal/mol